**Computed bond dissociation enthalpies (isolated molecules, 298.15 K, ±0.5 kcal/mol)**

**C=CC=CCCC**

bond: radicals formed | bond dissociation enthalpy (kcal/mol)
C-C: vinyl radical ([CH]=C) + [CH]=CCCC | 116.1
C-H: [CH]=CC=CCCC + hydrogen atom ([H]) | 111.7
C-H: C=CC=[C]CCC + hydrogen atom ([H]) | 108.7
C-H: C=C[C]=CCCC + hydrogen atom ([H]) | 102.3
C-C: [CH]=CC=C + [CH2]CC | 101.7
C-H: [CH2]CCC=CC=C + hydrogen atom ([H]) | 101.3
C-H: C=[C]C=CCCC + hydrogen atom ([H]) | 101.1
C-H: C=CC=CC[CH]C + hydrogen atom ([H]) | 99.0
C-C: [CH2]CC=CC=C + methyl radical ([CH3]) | 89.7
C-H: C=CC=C[CH]CC + hydrogen atom ([H]) | 80.5
C-C: [CH2]C=CC=C + ethyl radical ([CH2]C) | 68.9

**C=CC=CCCc1ccccc1**

C-C: vinyl radical ([CH]=C) + [CH]=CCCc1ccccc1 | 116.2
C-H: C=CC=CCCc1cc[c]cc1 + hydrogen atom ([H]) | 112.9
C-H: C=CC=CCCc1c[c]ccc1 + hydrogen atom ([H]) | 112.4
C-H: C=CC=CCCc1[c]cccc1 + hydrogen atom ([H]) | 112.4
C-H: [CH]=CC=CCCc1ccccc1 + hydrogen atom ([H]) | 111.7
C-H: C=CC=[C]CCc1ccccc1 + hydrogen atom ([H]) | 108.7
C-C: [CH2]CC=CC=C + phenyl radical ([c]1ccccc1) | 103.0
C-H: C=C[C]=CCCc1ccccc1 + hydrogen atom ([H]) | 102.4
C-C: [CH]=CC=C + [CH2]Cc1ccccc1 | 102.3
C-H: C=[C]C=CCCc1ccccc1 + hydrogen atom ([H]) | 100.2
C-H: C=CC=CC[CH]c1ccccc1 + hydrogen atom ([H]) | 88.1
C-H: C=CC=C[CH]Cc1ccccc1 + hydrogen atom ([H]) | 81.0
C-C: [CH2]C=CC=C + benzyl radical ([CH2]c1ccccc1) | 57.6

**C=CC=CCNC(C)=O**

C-C: vinyl radical ([CH]=C) + [CH]=CCNC(C)=O | 116.0
C-H: [CH]=CC=CCNC(C)=O + hydrogen atom ([H]) | 111.8
C-H: C=CC=[C]CNC(C)=O + hydrogen atom ([H]) | 110.3
N-H: C=CC=CC[N]C(C)=O + hydrogen atom ([H]) | 108.1
C-H: C=C[C]=CCNC(C)=O + hydrogen atom ([H]) | 102.2
C-H: C=[C]C=CCNC(C)=O + hydrogen atom ([H]) | 101.8
C-H: [CH2]C(=O)NCC=CC=C + hydrogen atom ([H]) | 98.5
C-N: C=CC=CC[NH] + acetyl radical (C[C]=O) | 96.7
C-C: [CH]=CC=C + [CH2]NC(C)=O | 95.1
C-C: C=CC=CCN[C]=O + methyl radical ([CH3]) | 88.1
C-N: [CH2]C=CC=C + CC([NH])=O | 75.3
C-H: C=CC=C[CH]NC(C)=O + hydrogen atom ([H]) | 75.0

**C=CC=CCS**

C-C: vinyl radical ([CH]=C) + [CH]=CCS | 116.5
C-H: [CH]=CC=CCS + hydrogen atom ([H]) | 111.8
C-H: C=CC=[C]CS + hydrogen atom ([H]) | 108.9
C-H: C=C[C]=CCS + hydrogen atom ([H]) | 102.6
C-H: C=[C]C=CCS + hydrogen atom ([H]) | 100.7
C-C: [CH]=CC=C + [CH2]S | 96.1
S-H: C=CC=CC[S] + hydrogen atom ([H]) | 87.7
C-H: C=CC=C[CH]S + hydrogen atom ([H]) | 78.2
C-S: [CH2]C=CC=C + sulfanyl radical ([SH]) | 55.2

**C=CC=CCS(C)(=O)=O**

C-C: vinyl radical ([CH]=C) + [CH]=CCS(C)(=O)=O | 116.8
C-H: [CH]=CC=CCS(C)(=O)=O + hydrogen atom ([H]) | 112.7
C-H: C=CC=[C]CS(C)(=O)=O + hydrogen atom ([H]) | 110.4
C-C: [CH]=CC=C + [CH2]S(C)(=O)=O | 105.8
C-H: [CH2]S(=O)(=O)CC=CC=C + hydrogen atom ([H]) | 104.5
C-H: C=C[C]=CCS(C)(=O)=O + hydrogen atom ([H]) | 102.7
C-H: C=[C]C=CCS(C)(=O)=O + hydrogen atom ([H]) | 101.3
C-H: C=CC=C[CH]S(C)(=O)=O + hydrogen atom ([H]) | 82.4
C-S: C=CC=CC[S](=O)=O + methyl radical ([CH3]) | 72.2
C-S: [CH2]C=CC=C + C[S](=O)=O | 53.1

**C=CC=CC[N+](=O)[O-]**

C-C: vinyl radical ([CH]=C) + [CH]=CC[N+](=O)[O-] | 116.8
C-H: [CH]=CC=CC[N+](=O)[O-] + hydrogen atom ([H]) | 112.0
C-H: C=CC=[C]C[N+](=O)[O-] + hydrogen atom ([H]) | 111.5
C-H: C=C[C]=CC[N+](=O)[O-] + hydrogen atom ([H]) | 102.6
C-C: [CH]=CC=C + [CH2][N+](=O)[O-] | 101.6
C-H: C=[C]C=CC[N+](=O)[O-] + hydrogen atom ([H]) | 101.0
C-H: C=CC=C[CH][N+](=O)[O-] + hydrogen atom ([H]) | 78.6
C-N: [CH2]C=CC=C + O=[N+][O-] | 40.7